Acidities (calculated, isolated molecules, 298.15 K, ±1.9 kJ/mol)

[N-]=[N+]=NC(=O)C=CCO:

ion formed,atom,deprotonation enthalpy (kJ/mol)
[N-]=[N+]=NC(=O)C=CC[O-],O,1505

CCN=CCC(C)=O:

ion formed,atom,deprotonation enthalpy (kJ/mol)
CCN=C[CH-]C(C)=O,C,1446
[CH2-]C(=O)CC=NCC,C,1515

NC(CCO)CCO:

ion formed,atom,deprotonation enthalpy (kJ/mol)
NC(CC[O-])CCO,O,1513
[NH-]C(CCO)CCO,N,1569

CC(=O)C(=O)C1CC1:

ion formed,atom,deprotonation enthalpy (kJ/mol)
[CH2-]C(=O)C(=O)C1CC1,C,1490
CC(=O)C(=O)[C-]1CC1,C,1544

OCC=CS:

ion formed,atom,deprotonation enthalpy (kJ/mol)
OCC=C[S-],S,1403

CCC(CC(C)C)=NO:

ion formed,atom,deprotonation enthalpy (kJ/mol)
CCC(CC(C)C)=N[O-],O,1521

CCOC(=O)C(O)SC:

ion formed,atom,deprotonation enthalpy (kJ/mol)
CCOC(=O)[C-](O)SC,C,1515

CSCNCC(=O)O:

ion formed,atom,deprotonation enthalpy (kJ/mol)
CSCNCC(=O)[O-],O,1410
CSC[N-]CC(=O)O,N,1482
CSCN[CH-]C(=O)O,C,1520

CC(O)C(O)C(N)=O:

ion formed,atom,deprotonation enthalpy (kJ/mol)
CC(O)C(O)C([NH-])=O,N,1451
CC(O)C([O-])C(N)=O,O,1464
CC(O)[C-](O)C(N)=O,C,1546